Calculated electron affinities of radicals (isolated molecules, 298.15 K, ±0.5 kcal/mol)

radical,anion,electron affinity (kcal/mol)
NC[CH]S(=O)(=O)NCBr,NC[CH-]S(=O)(=O)NCBr,51.3